Calculated isomers (isolated molecules, 298.15 K)

**C2H5NO2 (±0.6 kJ/mol)**

| isomer | relative enthalpy (kJ/mol) |
| --- | --- |
| OC/C=N\O | 4 |
| OC/C=N/O | 0 |

**C11H15NO2S (±1 kJ/mol)**

| isomer | relative enthalpy (kJ/mol) |
| --- | --- |
| CS(=O)(=O)C/C=N\CCc1ccccc1 | 17 |
| CS(=O)(=O)C/C=N/CCc1ccccc1 | 0 |

**C11H20BrN5O2S2 (±1.3 kJ/mol)**

| isomer | relative enthalpy (kJ/mol) |
| --- | --- |
| Nc1cnc(CCC[C@@H]2C[C@@H](S)N[C@](Br)(S(N)(=O)=O)C2)[nH]1 | 20 |
| Nc1cnc(CCC[C@@H]2C[C@H](S)N[C@@](Br)(S(N)(=O)=O)C2)[nH]1 | 6 |
| Nc1cnc(CCC[C@@H]2C[C@@H](S)N[C@@](Br)(S(N)(=O)=O)C2)[nH]1 | 6 |
| Nc1cnc(CCC[C@@H]2C[C@H](S)N[C@](Br)(S(N)(=O)=O)C2)[nH]1 | 0 |